Electron affinities of radicals (calculated, gas phase, 298.15 K, ±0.03 eV)

{"radical": "Cc1cc(N=C(CC[O])c2cc(Sc3nnno3)ns2)c[nH]1", "anion": "Cc1cc(N=C(CC[O-])c2cc(Sc3nnno3)ns2)c[nH]1", "electron_affinity_ev": 2.992}
{"radical": "CC1=CC(N=C(CCO)c2cc(Sc3nnno3)ns2)=C[N]1", "anion": "Cc1cc(N=C(CCO)c2cc(Sc3nnno3)ns2)c[n-]1", "electron_affinity_ev": 3.056}
{"radical": "Cc1cc([N]C(=O)C(F)C(F)(F)F)cc(OC(=O)C2CCC2N)c1", "anion": "Cc1cc([N-]C(=O)C(F)C(F)(F)F)cc(OC(=O)C2CCC2N)c1", "electron_affinity_ev": 3.414}
{"radical": "Cc1cc(NC(=O)[C](F)C(F)(F)F)cc(OC(=O)C2CCC2N)c1", "anion": "Cc1cc(NC(=O)[C-](F)C(F)(F)F)cc(OC(=O)C2CCC2N)c1", "electron_affinity_ev": 2.665}
{"radical": "Cc1cc(NC(=O)C(F)C(F)(F)F)cc(OC(=O)[C]2CCC2N)c1", "anion": "Cc1cc(NC(=O)C(F)C(F)(F)F)cc(OC(=O)[C-]2CCC2N)c1", "electron_affinity_ev": 2.328}
{"radical": "Cc1cc([N]C(C)(C)C)ccc1C=NO", "anion": "Cc1cc([N-]C(C)(C)C)ccc1C=NO", "electron_affinity_ev": 2.042}
{"radical": "Cc1cc(NC(C)(C)C)ccc1C=N[O]", "anion": "Cc1cc(NC(C)(C)C)ccc1C=N[O-]", "electron_affinity_ev": 1.819}
{"radical": "Cc1cc([N]C(C)C2CCNCN2)c2c(c1F)CCCC2", "anion": "Cc1cc([N-]C(C)C2CCNCN2)c2c(c1F)CCCC2", "electron_affinity_ev": 1.916}
{"radical": "Cc1cc(NC(C)C2CC[N]CN2)c2c(c1F)CCCC2", "anion": "Cc1cc(NC(C)C2CC[N-]CN2)c2c(c1F)CCCC2", "electron_affinity_ev": 1.447}
{"radical": "Cc1cc(NC(C)C2CCNC[N]2)c2c(c1F)CCCC2", "anion": "Cc1cc(NC(C)C2CCNC[N-]2)c2c(c1F)CCCC2", "electron_affinity_ev": 1.701}